**Conformers of C=C[C@@H](CCl)OC/C=C\F, calculated (gas phase, atoms numbered as in the SMILES, hydrogens last, ±0.004 eV)**

| conformer | shape | relative energy (eV) |
| --- | --- | --- |
| 1 | C1-C2-C3-C4 120°; C2-C3-C4-Cl5 -172°; C2-C3-O6-C7 75°; C3-O6-C7-C8 177°; O6-C7-C8-C9 131° | 0.000 |
| 2 | C1-C2-C3-C4 123°; C2-C3-C4-Cl5 -65°; C2-C3-O6-C7 72°; C3-O6-C7-C8 177°; O6-C7-C8-C9 129° | 0.000 |
| 3 | C1-C2-C3-C4 111°; C2-C3-C4-Cl5 -176°; C2-C3-O6-C7 114°; C3-O6-C7-C8 -70°; O6-C7-C8-C9 120° | 0.032 |
| 4 | C1-C2-C3-C4 118°; C2-C3-C4-Cl5 -67°; C2-C3-O6-C7 62°; C3-O6-C7-C8 63°; O6-C7-C8-C9 101° | 0.038 |
| 5 | C1-C2-C3-C4 110°; C2-C3-C4-Cl5 -71°; C2-C3-O6-C7 151°; C3-O6-C7-C8 177°; O6-C7-C8-C9 -130° | 0.067 |